Geometry of O=C(N[C@@]12CCC[C@@]13CCCCO[C@H]3SCC2)c1ccno1, C16H22N2O3S (calculated, isolated molecules, Å, at the energy minimum)

Rotational constants (GHz): 0.393, 0.223, 0.194

44
C16H22N2O3S
H 2.698 -0.322 -2.208
O 1.986 -0.152 -0.355
C -0.084 1.265 2.102
H -2.749 3.884 -2.360
H 3.644 -1.203 -1.000
C -1.649 -1.440 2.509
O -2.434 2.221 0.043
H -2.565 -0.591 0.706
H 2.110 -3.038 -0.988
H -0.207 -2.744 -2.065
C 0.322 -1.966 -1.511
H -0.244 0.879 3.110
H 0.092 -3.052 0.290
H 2.068 -2.531 -2.661
C -0.597 0.235 1.076
C -0.191 -2.056 -0.067
N -0.626 0.846 -0.248
C -1.890 3.322 -2.675
H -2.219 -2.324 2.228
C 0.262 -1.065 1.042
C -1.495 1.806 -0.618
H 0.410 -1.220 3.195
C -1.968 -0.267 1.556
C -1.243 2.358 -1.977
O -0.210 1.877 -2.695
N -0.162 2.542 -3.916
H -1.919 -1.205 3.537
H -2.522 0.535 2.037
H -0.718 2.148 1.992
C 1.765 -0.790 0.897
H -1.281 -2.054 -0.096
H 2.318 -1.732 0.952
C -1.159 3.389 -3.888
H 1.661 2.396 2.681
S 2.476 0.243 2.197
C -0.133 -1.699 2.385
H -1.319 4.023 -4.743
H 0.115 -2.760 2.412
C 1.374 1.654 1.939
H 1.571 2.071 0.952
H 0.052 -1.022 -1.985
C 2.630 -0.961 -1.330
H 0.207 0.715 -0.805
C 1.823 -2.214 -1.646